# Reaction enthalpies from bond strengths (calculated, isolated molecules, 298.15 K, bond dissociation enthalpies in kcal/mol, ±0.4 kcal/mol)

CCSCC=O + hydrogen fluoride, F -> O=CCF + CCS: ΔH 14.2 kcal/mol
  broken: C-S in CCSCC=O 67.2, F-H in hydrogen fluoride, F 136.3
  formed: C-F in O=CCF 102.3, S-H in CCS 87.0